**Reaction enthalpies from bond strengths, calculated (gas phase, 298.15 K, bond dissociation enthalpies in kJ/mol, ±2 kJ/mol)**

COCCCS(C)=O + OO -> CS(=O)CCCO + COO
Broken: C-O in COCCCS(C)=O 363.4, O-O in OO 209.5
Formed: C-O in CS(=O)CCCO 409.9, O-O in COO 184.3
ΔH = 572.9 - 594.2 = -21.3 kJ/mol

COOCCCC(N)=O + CCl -> COOC + NC(=O)CCCCl
Broken: O-C in COOCCCC(N)=O 294.9, C-Cl in CCl 349.7
Formed: O-C in COOC 278.5, C-Cl in NC(=O)CCCCl 361.6
ΔH = 644.6 - 640.1 = 4.5 kJ/mol

COOCCCc1ccccc1 + C -> CC + OOCCCc1ccccc1
Broken: C-O in COOCCCc1ccccc1 278.3, C-H in C 438.0
Formed: C-C in CC 376.5, O-H in OOCCCc1ccccc1 357.2
ΔH = 716.3 - 733.7 = -17.4 kJ/mol